Reaction enthalpies from bond strengths, calculated (gas phase, 298.15 K, bond dissociation enthalpies in kcal/mol, from a machine-learned potential, ±0.6 kcal/mol):

C#CCNS(=O)(=O)c1cccc(OC)c1 + water (O) → methyl hydroperoxide (COO) + C#CCNS(=O)(=O)c1ccccc1; broken O-C in C#CCNS(=O)(=O)c1cccc(OC)c1 102.8, O-H in water (O) 118.6; formed O-O in methyl hydroperoxide (COO) 44.1, C-H in C#CCNS(=O)(=O)c1ccccc1 113.1; ΔH 221.4 - 157.2 = 64.2 kcal/mol